# Calculated conformers (isolated molecules, atoms numbered as in the SMILES, hydrogens last, from a machine-learned potential, ±0.1 kcal/mol)

## CC(C)[C@H]1NC(=O)[C@@H]1[Si](C)(C)C

{"conformer": "1", "shape": "C1-C2-C4-N5 64°; C6-C8-Si9-C10 -167°", "relative_energy_kcal_per_mol": 0.00}
{"conformer": "2", "shape": "C1-C2-C4-N5 -51°; C6-C8-Si9-C10 -165°", "relative_energy_kcal_per_mol": 1.03}
{"conformer": "3", "shape": "C1-C2-C4-N5 -53°; C6-C8-Si9-C10 -165°", "relative_energy_kcal_per_mol": 1.40}

## NC(=O)[C@H]1COC(=O)[C@@H]1Cl

{"conformer": "1", "shape": "H11-N1-C2-O3 -176°; N1-C2-C4-C5 -172°", "relative_energy_kcal_per_mol": 0.00}
{"conformer": "2", "shape": "H11-N1-C2-O3 179°; N1-C2-C4-C5 -35°", "relative_energy_kcal_per_mol": 1.83}
{"conformer": "3", "shape": "H11-N1-C2-O3 -4°; N1-C2-C4-C5 87°", "relative_energy_kcal_per_mol": 1.96}
{"conformer": "4", "shape": "H11-N1-C2-O3 2°; N1-C2-C4-C5 172°", "relative_energy_kcal_per_mol": 2.22}

## C/N=C(\COc1ccccc1)c1ccc(Cl)cc1

{"conformer": "1", "shape": "N2-C3-C4-O5 -152°; C3-C4-O5-C6 66°; C4-O5-C6-C7 4°; N2-C3-C12-C13 -150°", "relative_energy_kcal_per_mol": 0.00}
{"conformer": "2", "shape": "N2-C3-C4-O5 -93°; C3-C4-O5-C6 -179°; C4-O5-C6-C7 0°; N2-C3-C12-C13 -17°", "relative_energy_kcal_per_mol": 0.13}
{"conformer": "3", "shape": "N2-C3-C4-O5 95°; C3-C4-O5-C6 176°; C4-O5-C6-C7 -178°; N2-C3-C12-C13 -161°", "relative_energy_kcal_per_mol": 0.13}
{"conformer": "4", "shape": "N2-C3-C4-O5 96°; C3-C4-O5-C6 175°; C4-O5-C6-C7 3°; N2-C3-C12-C13 14°", "relative_energy_kcal_per_mol": 0.15}

## C[C@H]([C@H]1C[C@H]2NCC[C@@]23CCCS[C@@H]13)[C@]1(Cl)CCC[C@H](CN)C1

{"conformer": "1", "shape": "C1-C2-C3-C4 -14°; C1-C2-C15-Cl16 72°; C19-C20-C21-N22 176°; C20-C21-N22-H53 -54°; C8 on C9 axial; C5 on C9 equatorial; C3 on C14 axial; C2 on C15 equatorial; Cl16 on C15 axial; C21 on C20 equatorial", "relative_energy_kcal_per_mol": 0.00}
{"conformer": "2", "shape": "C1-C2-C3-C4 -27°; C1-C2-C15-Cl16 -168°; C19-C20-C21-N22 63°; C20-C21-N22-H53 57°; C8 on C9 axial; C5 on C9 equatorial; C3 on C14 axial; C2 on C15 equatorial; Cl16 on C15 axial; C21 on C20 equatorial", "relative_energy_kcal_per_mol": 1.47}
{"conformer": "3", "shape": "C1-C2-C3-C4 -28°; C1-C2-C15-Cl16 -168°; C19-C20-C21-N22 -62°; C20-C21-N22-H53 -61°; C8 on C9 axial; C5 on C9 equatorial; C3 on C14 axial; C2 on C15 equatorial; Cl16 on C15 axial; C21 on C20 equatorial", "relative_energy_kcal_per_mol": 2.15}
{"conformer": "4", "shape": "C1-C2-C3-C4 11°; C1-C2-C15-Cl16 63°; C19-C20-C21-N22 -64°; C20-C21-N22-H53 168°", "relative_energy_kcal_per_mol": 2.82}
{"conformer": "5", "shape": "C1-C2-C3-C4 8°; C1-C2-C15-Cl16 64°; C19-C20-C21-N22 63°; C20-C21-N22-H53 -174°", "relative_energy_kcal_per_mol": 3.12}